Reaction enthalpies from bond strengths (computed, isolated molecules, 298.15 K, bond dissociation enthalpies in kJ/mol, ±2 kJ/mol)

CCC(C)(C)NC(C)=O + ClCl (chlorine) -> Cl (hydrogen chloride) + CCC(C)(CCl)NC(C)=O: ΔH -119 kJ/mol
  broken: H-C in CCC(C)(C)NC(C)=O 430, Cl-Cl in ClCl (chlorine) 242
  formed: H-Cl in Cl (hydrogen chloride) 431, C-Cl in CCC(C)(CCl)NC(C)=O 360